Computed conformers (isolated molecules, atoms numbered as in the SMILES, hydrogens last, ±0.004 eV):

Cc1nc(C(=O)[C@@H](OCC(N)=O)C(=O)[C@@H]2[C@H](F)N[C@@H]2CO)no1

conformer,shape,energy above the lowest (eV)
1,N3-C4-C5-O6 -5°; C4-C5-C7-O8 172°; C5-C7-O8-C9 -89°; C7-O8-C9-C10 137°; O8-C9-C10-N11 -24°; hydrogen bond N11-H···O6 2.19 Å; hydrogen bond O21-H···N22 2.09 Å,0.000
2,N3-C4-C5-O6 22°; C4-C5-C7-O8 -10°; C5-C7-O8-C9 -89°; C7-O8-C9-C10 -83°; O8-C9-C10-N11 -8°; hydrogen bond N11-H···O14 2.10 Å,0.161
3,N3-C4-C5-O6 -1°; C4-C5-C7-O8 146°; C5-C7-O8-C9 -104°; C7-O8-C9-C10 67°; O8-C9-C10-N11 154°,0.175
4,N3-C4-C5-O6 11°; C4-C5-C7-O8 64°; C5-C7-O8-C9 -138°; C7-O8-C9-C10 -167°; O8-C9-C10-N11 -160°; hydrogen bond O21-H···O14 2.00 Å,0.190
5,N3-C4-C5-O6 172°; C4-C5-C7-O8 180°; C5-C7-O8-C9 74°; C7-O8-C9-C10 -145°; O8-C9-C10-N11 37°; hydrogen bond N11-H···O6 2.24 Å; hydrogen bond O21-H···O8 1.92 Å,0.205

C=Cc1cnnnc1OC(N)=O

conformer,shape,energy above the lowest (eV)
1,C1-C2-C3-C4 -179°; N7-C8-O9-C10 0°; C8-O9-C10-N11 -1°; O9-C10-N11-H17 2°; hydrogen bond N11-H···N7 1.90 Å,0.000
2,C1-C2-C3-C4 -25°; N7-C8-O9-C10 1°; C8-O9-C10-N11 5°; O9-C10-N11-H17 -7°; hydrogen bond N11-H···N7 1.90 Å,0.018
3,C1-C2-C3-C4 -29°; N7-C8-O9-C10 -107°; C8-O9-C10-N11 177°; O9-C10-N11-H17 -169°,0.025
4,C1-C2-C3-C4 23°; N7-C8-O9-C10 -110°; C8-O9-C10-N11 180°; O9-C10-N11-H17 -168°,0.028
5,C1-C2-C3-C4 164°; N7-C8-O9-C10 104°; C8-O9-C10-N11 180°; O9-C10-N11-H17 19°,0.045

C=CN(C(=O)OC)C(=O)N(C(=O)[C@@]1(C)CCS[C@@H](Cl)N1)C1CC1

conformer,shape,energy above the lowest (eV)
1,C1-C2-N3-C4 0°; C2-N3-C4-O5 -37°; N3-C4-O6-C7 174°; C2-N3-C8-O9 160°; N3-C8-N10-C11 127°; C11 on C13 equatorial; C14 on C13 axial; Cl19 on C18 equatorial,0.000
2,C1-C2-N3-C4 -174°; C2-N3-C4-O5 -17°; N3-C4-O6-C7 177°; C2-N3-C8-O9 -18°; N3-C8-N10-C11 117°,0.017
3,C1-C2-N3-C4 146°; C2-N3-C4-O5 161°; N3-C4-O6-C7 177°; C2-N3-C8-O9 145°; N3-C8-N10-C11 144°; hydrogen bond N20-H···O9 2.09 Å,0.028
4,C1-C2-N3-C4 -11°; C2-N3-C4-O5 124°; N3-C4-O6-C7 178°; C2-N3-C8-O9 167°; N3-C8-N10-C11 130°; C11 on C13 equatorial; C14 on C13 axial; Cl19 on C18 equatorial,0.048
5,C1-C2-N3-C4 175°; C2-N3-C4-O5 12°; N3-C4-O6-C7 -179°; C2-N3-C8-O9 50°; N3-C8-N10-C11 -149°; C11 on C13 equatorial; C14 on C13 axial; Cl19 on C18 equatorial; hydrogen bond N20-H···O9 1.91 Å,0.061

CCc1nnc(C(C)(C)C#N)cc1S

conformer,shape,energy above the lowest (eV)
1,C1-C2-C3-N4 -94°; N5-C6-C7-C8 61°; C12-C13-S14-H27 -1°,0.000
2,C1-C2-C3-N4 -97°; N5-C6-C7-C8 -60°; C12-C13-S14-H27 174°,0.049
3,C1-C2-C3-N4 99°; N5-C6-C7-C8 -179°; C12-C13-S14-H27 -179°,0.178

CCC/C(=N/CCO)OC

conformer,shape,energy above the lowest (eV)
1,C1-C2-C3-C4 179°; C2-C3-C4-N5 -2°; C4-N5-C6-C7 174°; N5-C6-C7-O8 55°; C6-C7-O8-H22 -48°; hydrogen bond O8-H···N5 2.24 Å,0.000
2,C1-C2-C3-C4 -72°; C2-C3-C4-N5 -11°; C4-N5-C6-C7 173°; N5-C6-C7-O8 55°; C6-C7-O8-H22 -48°; hydrogen bond O8-H···N5 2.24 Å,0.009
3,C1-C2-C3-C4 -179°; C2-C3-C4-N5 97°; C4-N5-C6-C7 -172°; N5-C6-C7-O8 -55°; C6-C7-O8-H22 48°; hydrogen bond O8-H···N5 2.24 Å,0.026
4,C1-C2-C3-C4 63°; C2-C3-C4-N5 69°; C4-N5-C6-C7 -179°; N5-C6-C7-O8 -55°; C6-C7-O8-H22 49°; hydrogen bond O8-H···N5 2.25 Å,0.066

O=S(=O)(c1ccccc1)[C@@]1(S(=O)(=O)c2conn2)CCCN1

conformer,shape,energy above the lowest (eV)
1,O1-S2-C4-C5 19°; O1-S2-C10-S11 -36°; S2-C10-S11-O12 -44°; C10-S11-C14-C15 -96°,0.000
2,O1-S2-C4-C5 -15°; O1-S2-C10-S11 -65°; S2-C10-S11-O12 -60°; C10-S11-C14-C15 -105°,0.079
3,O1-S2-C4-C5 28°; O1-S2-C10-S11 -155°; S2-C10-S11-O12 -60°; C10-S11-C14-C15 102°; hydrogen bond N22-H···O3 2.24 Å,0.085
4,O1-S2-C4-C5 162°; O1-S2-C10-S11 -78°; S2-C10-S11-O12 -78°; C10-S11-C14-C15 -95°; hydrogen bond N22-H···O12 2.28 Å,0.094